Conformers, computed (gas phase, atoms numbered as in the SMILES, hydrogens last, machine-learned potential, ±0.004 eV):

C[S@](=O)[C@@H]1CC[C@H]([SiH3])C1=O:

conformer: shape, energy above the lowest (eV)
- 1: C1-S2-C4-C5 -176°, 0.000
- 2: C1-S2-C4-C5 179°, 0.010
- 3: C1-S2-C4-C5 74°, 0.103
- 4: C1-S2-C4-C5 64°, 0.115
- 5: C1-S2-C4-C5 -88°, 0.210

C[S@](=O)[C@@H]1CC[C@@H]([SiH3])C1=O:

- 1: C1-S2-C4-C5 180°, 0.000
- 2: C1-S2-C4-C5 -179°, 0.048
- 3: C1-S2-C4-C5 66°, 0.099
- 4: C1-S2-C4-C5 73°, 0.129
- 5: C1-S2-C4-C5 -85°, 0.222

CC(=O)N[C@H]1CC[C@H](CC(=O)O)C1=O:

- 1: C1-C2-N4-C5 171°; C2-N4-C5-C6 74°; C7-C8-C9-C10 -64°; C8-C9-C10-O11 -11°; C9-C10-O12-H27 178°, 0.000
- 2: C1-C2-N4-C5 -173°; C2-N4-C5-C6 -71°; C7-C8-C9-C10 -64°; C8-C9-C10-O11 -4°; C9-C10-O12-H27 178°, 0.002
- 3: C1-C2-N4-C5 172°; C2-N4-C5-C6 77°; C7-C8-C9-C10 72°; C8-C9-C10-O11 10°; C9-C10-O12-H27 -178°, 0.038
- 4: C1-C2-N4-C5 173°; C2-N4-C5-C6 76°; C7-C8-C9-C10 64°; C8-C9-C10-O11 -120°; C9-C10-O12-H27 -180°, 0.090
- 5: C1-C2-N4-C5 170°; C2-N4-C5-C6 78°; C7-C8-C9-C10 166°; C8-C9-C10-O11 -38°; C9-C10-O12-H27 178°, 0.103

CC(=O)N[C@H]1CC[C@@H](CC(=O)O)C1=O:

- 1: C1-C2-N4-C5 175°; C2-N4-C5-C6 79°; C7-C8-C9-C10 59°; C8-C9-C10-O11 7°; C9-C10-O12-H27 -178°, 0.000
- 2: C1-C2-N4-C5 179°; C2-N4-C5-C6 85°; C7-C8-C9-C10 64°; C8-C9-C10-O11 7°; C9-C10-O12-H27 -178°; hydrogen bond N4-H···O11 2.13 Å, 0.001
- 3: C1-C2-N4-C5 173°; C2-N4-C5-C6 77°; C7-C8-C9-C10 -74°; C8-C9-C10-O11 -12°; C9-C10-O12-H27 178°, 0.019
- 4: C1-C2-N4-C5 172°; C2-N4-C5-C6 77°; C7-C8-C9-C10 -74°; C8-C9-C10-O11 -9°; C9-C10-O12-H27 179°, 0.020
- 5: C1-C2-N4-C5 172°; C2-N4-C5-C6 79°; C7-C8-C9-C10 -67°; C8-C9-C10-O11 120°; C9-C10-O12-H27 180°, 0.060

COC[C@H](O)[C@@H](O)CCCl:

- 1: C1-O2-C3-C4 173°; O2-C3-C4-O5 -54°; C3-C4-O5-H17 41°; C3-C4-C6-O7 65°; C4-C6-O7-H19 45°; hydrogen bond O5-H···O2 2.16 Å; hydrogen bond O7-H···O5 2.20 Å, 0.000
- 2: C1-O2-C3-C4 175°; O2-C3-C4-O5 -55°; C3-C4-O5-H17 46°; C3-C4-C6-O7 173°; C4-C6-O7-H19 -47°; hydrogen bond O5-H···O2 2.19 Å; hydrogen bond O7-H···O5 2.15 Å, 0.027
- 3: C1-O2-C3-C4 -174°; O2-C3-C4-O5 72°; C3-C4-O5-H17 -87°; C3-C4-C6-O7 75°; C4-C6-O7-H19 -57°; hydrogen bond O5-H···O7 2.20 Å; hydrogen bond O7-H···O2 1.94 Å, 0.028
- 4: C1-O2-C3-C4 175°; O2-C3-C4-O5 -55°; C3-C4-O5-H17 48°; C3-C4-C6-O7 179°; C4-C6-O7-H19 -47°; hydrogen bond O5-H···O2 2.22 Å; hydrogen bond O7-H···O5 2.22 Å, 0.082
- 5: C1-O2-C3-C4 175°; O2-C3-C4-O5 176°; C3-C4-O5-H17 -77°; C3-C4-C6-O7 64°; C4-C6-O7-H19 -89°, 0.091

NNc1cc(O[C@H]2CCCCN2)[nH]n1:

- 1: H15-N1-N2-C3 -87°; N1-N2-C3-C4 -165°; C4-C5-O6-C7 138°; C5-O6-C7-C8 -53°; O6 on C7 equatorial; hydrogen bond N13-H···N12 2.25 Å, 0.000
- 2: H15-N1-N2-C3 -88°; N1-N2-C3-C4 -166°; C4-C5-O6-C7 -39°; C5-O6-C7-C8 -56°; O6 on C7 equatorial, 0.075
- 3: H15-N1-N2-C3 -29°; N1-N2-C3-C4 -41°; C4-C5-O6-C7 -10°; C5-O6-C7-C8 167°; O6 on C7 equatorial, 0.085
- 4: H15-N1-N2-C3 -87°; N1-N2-C3-C4 -168°; C4-C5-O6-C7 88°; C5-O6-C7-C8 174°; O6 on C7 equatorial, 0.119
- 5: H15-N1-N2-C3 154°; N1-N2-C3-C4 -40°; C4-C5-O6-C7 -42°; C5-O6-C7-C8 -53°; O6 on C7 equatorial, 0.169